## Calculated proton affinities (isolated molecules, 298.15 K, machine-learned potential, ±2 kJ/mol)

### C=CCCCN(C)C

ion formed	atom	proton affinity (kJ/mol)
C=CCCC[NH+](C)C	N	977

### CSC(=O)C(=O)c1ccc(C#N)cc1

ion formed	atom	proton affinity (kJ/mol)
CSC(=[OH+])C(=O)c1ccc(C#N)cc1	O	815
CSC(=O)C(=O)c1ccc(C#[NH+])cc1	N	801
CSC(=O)C(=[OH+])c1ccc(C#N)cc1	O	799
C[SH+]C(=O)C(=O)c1ccc(C#N)cc1	S	773

### CC(=O)c1ccc2ccc(F)cc2n1

ion formed	atom	proton affinity (kJ/mol)
CC(=O)c1ccc2ccc(F)cc2[nH+]1	N	938
CC(=[OH+])c1ccc2ccc(F)cc2n1	O	876

### CC(=O)C1CCC(=O)N1

ion formed	atom	proton affinity (kJ/mol)
CC(=O)C1CCC(=[OH+])N1	O	891
CC(=[OH+])C1CCC(=O)N1	O	825

### CC(=O)Nc1ccc(C(C)C)[nH]1

ion formed	atom	proton affinity (kJ/mol)
CC(=[OH+])Nc1ccc(C(C)C)[nH]1	O	887